**Bond dissociation enthalpies, computed (isolated molecules, 298.15 K, machine-learned potential, ±2 kJ/mol)**

C#CCC(N)CC(C)C

{"bond": "C-C", "radicals_formed": "[C]#C + [CH2]C(N)CC(C)C", "bond_dissociation_enthalpy_kj_per_mol": 530}
{"bond": "C-C", "radicals_formed": "C#C[CH2] + CC(C)C[CH]N", "bond_dissociation_enthalpy_kj_per_mol": 304}
{"bond": "C-N", "radicals_formed": "C#CC[CH]CC(C)C + amino radical, [NH2]", "bond_dissociation_enthalpy_kj_per_mol": 367}
{"bond": "C-C", "radicals_formed": "C#CC[CH]N + [CH2]C(C)C", "bond_dissociation_enthalpy_kj_per_mol": 348}
{"bond": "C-C", "radicals_formed": "C#CCC([CH2])N + isopropyl radical, C[CH]C", "bond_dissociation_enthalpy_kj_per_mol": 368}
{"bond": "C-C", "radicals_formed": "C#CCC(N)C[CH]C + methyl radical, [CH3]", "bond_dissociation_enthalpy_kj_per_mol": 369}
{"bond": "C-H", "radicals_formed": "[C]#CCC(N)CC(C)C + hydrogen atom, [H]", "bond_dissociation_enthalpy_kj_per_mol": 556}
{"bond": "C-H", "radicals_formed": "C#C[CH]C(N)CC(C)C + hydrogen atom, [H]", "bond_dissociation_enthalpy_kj_per_mol": 376}
{"bond": "C-H", "radicals_formed": "C#CC[C](N)CC(C)C + hydrogen atom, [H]", "bond_dissociation_enthalpy_kj_per_mol": 382}
{"bond": "N-H", "radicals_formed": "C#CCC([NH])CC(C)C + hydrogen atom, [H]", "bond_dissociation_enthalpy_kj_per_mol": 421}
{"bond": "C-H", "radicals_formed": "C#CCC(N)[CH]C(C)C + hydrogen atom, [H]", "bond_dissociation_enthalpy_kj_per_mol": 417}
{"bond": "C-H", "radicals_formed": "C#CCC(N)C[C](C)C + hydrogen atom, [H]", "bond_dissociation_enthalpy_kj_per_mol": 403}
{"bond": "C-H", "radicals_formed": "C#CCC(N)CC([CH2])C + hydrogen atom, [H]", "bond_dissociation_enthalpy_kj_per_mol": 425}

C#CCC(N)CC1CC1

{"bond": "C-C", "radicals_formed": "[C]#C + [CH2]C(N)CC1CC1", "bond_dissociation_enthalpy_kj_per_mol": 530}
{"bond": "C-C", "radicals_formed": "C#C[CH2] + N[CH]CC1CC1", "bond_dissociation_enthalpy_kj_per_mol": 304}
{"bond": "C-N", "radicals_formed": "C#CC[CH]CC1CC1 + amino radical, [NH2]", "bond_dissociation_enthalpy_kj_per_mol": 368}
{"bond": "C-C", "radicals_formed": "C#CC[CH]N + [CH2]C1CC1", "bond_dissociation_enthalpy_kj_per_mol": 338}
{"bond": "C-C", "radicals_formed": "C#CCC([CH2])N + [CH]1CC1", "bond_dissociation_enthalpy_kj_per_mol": 414}
{"bond": "C-H", "radicals_formed": "[C]#CCC(N)CC1CC1 + hydrogen atom, [H]", "bond_dissociation_enthalpy_kj_per_mol": 556}
{"bond": "C-H", "radicals_formed": "C#C[CH]C(N)CC1CC1 + hydrogen atom, [H]", "bond_dissociation_enthalpy_kj_per_mol": 378}
{"bond": "C-H", "radicals_formed": "C#CC[C](N)CC1CC1 + hydrogen atom, [H]", "bond_dissociation_enthalpy_kj_per_mol": 384}
{"bond": "N-H", "radicals_formed": "C#CCC([NH])CC1CC1 + hydrogen atom, [H]", "bond_dissociation_enthalpy_kj_per_mol": 423}
{"bond": "C-H", "radicals_formed": "C#CCC(N)[CH]C1CC1 + hydrogen atom, [H]", "bond_dissociation_enthalpy_kj_per_mol": 409}
{"bond": "C-H", "radicals_formed": "C#CCC(N)C[C]1CC1 + hydrogen atom, [H]", "bond_dissociation_enthalpy_kj_per_mol": 444}
{"bond": "C-H", "radicals_formed": "C#CCC(N)CC1[CH]C1 + hydrogen atom, [H]", "bond_dissociation_enthalpy_kj_per_mol": 454}